# Computed acidities (isolated molecules, 298.15 K, ±0.02 eV)

## C#CC=CC=NC=O

| ion formed | atom | deprotonation enthalpy (eV) |
| --- | --- | --- |
| [C-]#CC=CC=NC=O | C | 15.347 |

## C#CC=CC=NCC#N

| ion formed | atom | deprotonation enthalpy (eV) |
| --- | --- | --- |
| C#CC=CC=N[CH-]C#N | C | 14.637 |
| [C-]#CC=CC=NCC#N | C | 15.524 |

## C#CC=CC=NCCl

| ion formed | atom | deprotonation enthalpy (eV) |
| --- | --- | --- |
| [C-]#CC=CC=NCCl | C | 15.619 |

## C#CCC=CC=N

| ion formed | atom | deprotonation enthalpy (eV) |
| --- | --- | --- |
| [C-]#CCC=CC=N | C | 16.168 |